# Calculated geometry and vibrations (gas phase, Å, at the energy minimum)

## O=C(N[C@H]1CCSCN1)[C@H]1CNCCc2nccnc21, C13H19N5OS

39
O=C(N[C@H]1CCSCN1)[C@H]1CNCCc2nccnc21
O 1.8655 0.0756 -0.9788
C 0.7459 0.0406 -0.4830
N -0.1251 1.0661 -0.5456
C 0.1528 2.2597 -1.3214
C 1.2510 3.1025 -0.6718
C 1.4405 4.4230 -1.4076
S 1.9289 4.1804 -3.1317
C 0.5457 3.0660 -3.5572
N 0.4089 1.9075 -2.7128
C 0.3621 -1.1983 0.3343
C 1.1290 -1.1124 1.6763
N 1.5746 -2.4180 2.1327
C 0.5288 -3.2968 2.6289
C -0.3720 -3.8058 1.5027
C -1.4215 -2.8160 1.0894
N -2.6878 -3.1735 1.2919
C -3.6369 -2.2846 0.9838
C -3.3224 -1.0342 0.4928
N -2.0544 -0.6691 0.2812
C -1.0935 -1.5479 0.5564
H -1.0810 0.8356 -0.3018
H -0.7715 2.8456 -1.3142
H 2.1798 2.5336 -0.6688
H 0.9642 3.3039 0.3631
H 0.5208 5.0131 -1.3813
H 2.2274 5.0159 -0.9455
H -0.3801 3.6428 -3.5174
H 0.7154 2.7563 -4.5853
H 1.2539 1.3457 -2.7412
H 0.8287 -2.0203 -0.2123
H 2.0205 -0.5124 1.5055
H 0.4948 -0.5932 2.4106
H 2.2788 -2.2935 2.8460
H 1.0183 -4.1537 3.0901
H -0.0988 -2.8200 3.3970
H 0.2622 -4.0764 0.6559
H -0.9018 -4.6970 1.8329
H -4.6634 -2.5842 1.1442
H -4.0881 -0.3066 0.2618

Frequencies (harmonic, cm-1): 18, 31, 55, 81, 97, 111, 127, 156, 178, 223, 240, 249, 309, 316, 327, 348, 372, 379, 390, 410, 462, 476, 501, 534, 546, 579, 603, 646, 676, 694, 714, 732, 751, 776, 797, 820, 836, 844, 863, 868, 888, 903, 938, 964, 968, 984, 1001, 1021, 1049, 1068, 1076, 1083, 1107, 1110, 1121, 1147, 1152, 1170, 1178, 1196, 1222, 1233, 1243, 1260, 1276, 1290, 1293, 1297, 1319, 1326, 1331, 1340, 1354, 1362, 1378, 1379, 1405, 1422, 1449, 1471, 1477, 1477, 1484, 1494, 1494, 1500, 1503, 1508, 1587, 1601, 1615, 1720, 2947, 2948, 3025, 3028, 3038, 3044, 3049, 3065, 3089, 3105, 3107, 3116, 3120, 3125, 3183, 3200, 3475, 3500, 3549
Zero-point energy: 8.932 eV
Entropy at 298.15 K (vibrations below 60 cm^-1 counted as 60): 558.5 J/(mol K)
Rotational constants (GHz): 0.696, 0.152, 0.134

## O=C(N[C@H]1CCSCN1)n1nnnc1OC(F)(F)F, C7H9F3N6O2S

28
O=C(N[C@H]1CCSCN1)n1nnnc1OC(F)(F)F
O 0.7646 -1.2924 0.2068
C -0.0719 -0.5292 0.6156
N -0.3856 0.6810 0.1351
C 0.4185 1.2941 -0.9129
C 0.2384 0.5857 -2.2504
C 1.1352 1.2122 -3.3109
S 0.7802 2.9682 -3.5697
C 0.8985 3.4613 -1.8218
N 0.0491 2.6989 -0.9303
N -0.8895 -0.8863 1.7498
N -1.8089 -0.0387 2.2865
N -2.3451 -0.6477 3.2753
N -1.8197 -1.8984 3.4365
C -0.9318 -2.0131 2.4903
O -0.1366 -3.0485 2.2089
C -0.2193 -4.1569 3.0277
F 0.6574 -5.0136 2.5548
F -1.4202 -4.6989 2.9930
F 0.0878 -3.8627 4.2753
H -0.9793 1.2790 0.6900
H 1.4728 1.2380 -0.6246
H 0.4949 -0.4673 -2.1322
H -0.8092 0.6577 -2.5500
H 0.9895 0.7291 -4.2746
H 2.1858 1.0970 -3.0378
H 0.6221 4.5116 -1.7820
H 1.9307 3.3609 -1.4871
H -0.9083 2.7790 -1.2614

Frequencies (harmonic, cm-1): 18, 30, 44, 49, 73, 85, 113, 145, 170, 172, 203, 254, 306, 316, 336, 363, 373, 418, 450, 453, 493, 513, 534, 564, 625, 641, 678, 702, 715, 721, 727, 763, 798, 814, 845, 881, 899, 940, 959, 1001, 1023, 1070, 1092, 1118, 1131, 1146, 1162, 1183, 1215, 1218, 1232, 1279, 1286, 1302, 1310, 1317, 1333, 1344, 1353, 1381, 1406, 1473, 1479, 1484, 1502, 1507, 1543, 1596, 1828, 3027, 3044, 3049, 3063, 3107, 3120, 3135, 3475, 3592
Zero-point energy: 5.338 eV
Entropy at 298.15 K (vibrations below 60 cm^-1 counted as 60): 557.7 J/(mol K)
Rotational constants (GHz): 0.925, 0.130, 0.119

## O=C(N[C@H]1CCc2[nH]nnc21)c1nccs1, C9H9N5OS

25
O=C(N[C@H]1CCc2[nH]nnc21)c1nccs1
O -0.4928 -0.7484 -1.1071
C 0.5576 -0.1928 -0.8198
N 0.6923 0.8097 0.0673
C -0.3938 1.2727 0.9218
C -1.6966 1.6481 0.1430
C -2.7683 0.5415 0.3777
C -2.1818 -0.1534 1.5551
N -2.4484 -1.1245 2.4432
N -1.3810 -1.3250 3.2631
N -0.4400 -0.4985 2.8994
C -0.9141 0.2297 1.8576
C 1.8344 -0.5846 -1.4775
N 2.9978 -0.0527 -1.2178
C 3.9641 -0.6394 -1.9879
C 3.5196 -1.6180 -2.8311
S 1.8333 -1.8243 -2.6630
H 1.6353 1.1116 0.2536
H -0.0002 2.1437 1.4413
H -1.4869 1.7880 -0.9138
H -2.0654 2.5913 0.5431
H -3.7507 0.9708 0.5674
H -2.8297 -0.1313 -0.4751
H -3.2673 -1.6891 2.5766
H 4.9879 -0.3153 -1.8952
H 4.0946 -2.2098 -3.5218

Frequencies (harmonic, cm-1): 34, 39, 79, 90, 134, 163, 200, 220, 242, 273, 335, 462, 469, 486, 509, 558, 561, 613, 625, 669, 687, 712, 726, 749, 771, 773, 787, 796, 897, 910, 915, 934, 969, 1014, 1029, 1048, 1059, 1083, 1157, 1170, 1190, 1194, 1214, 1249, 1266, 1304, 1313, 1338, 1359, 1374, 1380, 1410, 1443, 1475, 1494, 1527, 1534, 1580, 1637, 1733, 3069, 3075, 3097, 3120, 3140, 3234, 3264, 3606, 3676
Zero-point energy: 5.098 eV
Entropy at 298.15 K (vibrations below 60 cm^-1 counted as 60): 477.9 J/(mol K)
Rotational constants (GHz): 1.132, 0.263, 0.259